## Bond lengths and angles of CC(=O)N[C@@H]1CC[C@@H]2[C@@H](O1)[C@H](NCc1nnn[nH]1)CC[C@@H]2F, computed (isolated molecules, atoms numbered as in the SMILES, hydrogens last)

bond	length (Å)
C1-C2	1.502
C2=O3	1.222
C2-N4	1.363
N4-C5	1.429
C5-C6	1.519
C6-C7	1.526
C7-C8	1.525
C8-C9	1.527
C9-O10	1.419
C9-C11	1.519
C11-N12	1.465
N12-C13	1.454
C13-C14	1.490
C14:N15	1.317
N15:N16	1.358
N16:N17	1.293
N17:N18	1.339
C11-C19	1.528
C19-C20	1.524
C20-C21	1.514
C21-F22	1.401
O10-C5	1.420
N18:C14	1.335
C21-C8	1.514

angle	value (degrees)
C1-C2-O3	122.6
C1-C2-N4	116.0
O3-C2-N4	121.5
C2-N4-C5	121.4
N4-C5-C6	110.6
N4-C5-O10	108.4
C6-C5-O10	110.4
C5-C6-C7	110.7
C6-C7-C8	110.4
C7-C8-C9	108.8
C7-C8-C21	113.5
C9-C8-C21	111.9
C8-C9-O10	108.5
C8-C9-C11	113.4